## Computed heats of reaction (gas phase, 298.15 K, ±2 kJ/mol)

{"reaction": "C=CCC(C)CN + hydrogen bromide, Br = CC(Br)CC(C)CN", "reaction_enthalpy_kj_per_mol": -81.9, "gibbs_energy_of_reaction_kj_per_mol": -34.1}
{"reaction": "C=CCC(C)CN + hydrogen, [H][H] = CCCC(C)CN", "reaction_enthalpy_kj_per_mol": -122.0, "gibbs_energy_of_reaction_kj_per_mol": -86.3}
{"reaction": "C=CCC(C)CN + bromine, BrBr = CC(CN)CC(Br)CBr", "reaction_enthalpy_kj_per_mol": -125.9, "gibbs_energy_of_reaction_kj_per_mol": -76.0}
{"reaction": "C=CCC(C)CN + hydrogen chloride, Cl = CC(Cl)CC(C)CN", "reaction_enthalpy_kj_per_mol": -76.0, "gibbs_energy_of_reaction_kj_per_mol": -28.6}
{"reaction": "C=CCC(CN)CCC + methane, C = C=CCCCCC + ethylamine, CCN", "reaction_enthalpy_kj_per_mol": 13.6, "gibbs_energy_of_reaction_kj_per_mol": 2.7}
{"reaction": "C=CCC(CN)CCC + hydrogen chloride, Cl = CCCC(CN)CC(C)Cl", "reaction_enthalpy_kj_per_mol": -78.5, "gibbs_energy_of_reaction_kj_per_mol": -32.1}
{"reaction": "C=CCC(CN)CCC + hydrogen chloride, Cl = CCCC(CN)CCCCl", "reaction_enthalpy_kj_per_mol": -58.7, "gibbs_energy_of_reaction_kj_per_mol": -15.9}
{"reaction": "C=CCC(CN)CCC + hydrogen, [H][H] = CCCC(CN)CCC", "reaction_enthalpy_kj_per_mol": -121.2, "gibbs_energy_of_reaction_kj_per_mol": -83.2}
{"reaction": "C=CCC(CN)OC + methane, C = C=CCC(C)OC + methylamine, CN", "reaction_enthalpy_kj_per_mol": 20.4, "gibbs_energy_of_reaction_kj_per_mol": 11.2}
{"reaction": "C=CCC(CN)OC + hydrogen chloride, Cl = COC(CN)CC(C)Cl", "reaction_enthalpy_kj_per_mol": -76.6, "gibbs_energy_of_reaction_kj_per_mol": -30.7}
{"reaction": "C=CCC(CN)OC + chlorine, ClCl = C=CCC(CN)OCCl + hydrogen chloride, Cl", "reaction_enthalpy_kj_per_mol": -134.8, "gibbs_energy_of_reaction_kj_per_mol": -131.4}
{"reaction": "C=CCC(CN)OC + hydrogen chloride, Cl = COC(CN)CCCCl", "reaction_enthalpy_kj_per_mol": -61.1, "gibbs_energy_of_reaction_kj_per_mol": -16.5}
{"reaction": "C=CCCC(CN)CN + 1,3-butadiene, C=CC=C = NCC(CN)CCC1CC=CCC1", "reaction_enthalpy_kj_per_mol": -165.5, "gibbs_energy_of_reaction_kj_per_mol": -101.7}
{"reaction": "C=CCCC(CN)CN + water, O = NCC(CN)CCCCO", "reaction_enthalpy_kj_per_mol": -35.2, "gibbs_energy_of_reaction_kj_per_mol": 11.9}
{"reaction": "C=CCCC(CN)CN + bromine, BrBr = NCC(CN)CCC(Br)CBr", "reaction_enthalpy_kj_per_mol": -122.2, "gibbs_energy_of_reaction_kj_per_mol": -71.2}
{"reaction": "C=CCCC(CN)CN + water, O = CC(O)CCC(CN)CN", "reaction_enthalpy_kj_per_mol": -56.6, "gibbs_energy_of_reaction_kj_per_mol": -4.4}